Bonds broken and formed (calculated, gas phase, 298.15 K, bond dissociation enthalpies in kcal/mol, from a machine-learned potential, ±0.5 kcal/mol)

CC(=O)OC1CCOC1 + chlorine (ClCl) → O=C(CCl)OC1CCOC1 + hydrogen chloride (Cl): ΔH -22.8 kcal/mol
  broken: C-H in CC(=O)OC1CCOC1 98.8, Cl-Cl in chlorine (ClCl) 57.8
  formed: C-Cl in O=C(CCl)OC1CCOC1 76.4, H-Cl in hydrogen chloride (Cl) 103.0